**Reaction enthalpies from bond strengths, computed (gas phase, 298.15 K, bond dissociation enthalpies in kcal/mol, ±0.5 kcal/mol)**

CC(=O)NNC(N)=O + CCl -> C + CC(=O)NNC(=O)NCl
Broken: H-N in CC(=O)NNC(N)=O 106.7, C-Cl in CCl 83.6
Formed: H-C in C 104.7, N-Cl in CC(=O)NNC(=O)NCl 58.7
ΔH = 190.3 - 163.4 = 26.9 kcal/mol

CCNC(=O)NC(C)C + C -> CC + CNC(=O)NC(C)C
Broken: C-C in CCNC(=O)NC(C)C 83.5, C-H in C 104.7
Formed: C-C in CC 90.0, C-H in CNC(=O)NC(C)C 93.4
ΔH = 188.2 - 183.4 = 4.8 kcal/mol

CCNC(=O)NCCl + N -> NCl + CCNC(=O)NC
Broken: Cl-C in CCNC(=O)NCCl 79.2, N-H in N 107.2
Formed: Cl-N in NCl 61.3, C-H in CCNC(=O)NC 93.5
ΔH = 186.4 - 154.8 = 31.6 kcal/mol